**Bonds broken and formed (calculated, gas phase, 298.15 K, bond dissociation enthalpies in kJ/mol, machine-learned potential, ±2 kJ/mol)**

N#CCC#CCC(F)(F)F + O → OCC#CCC(F)(F)F + C#N; broken C-C in N#CCC#CCC(F)(F)F 440, O-H in O 496; formed C-O in OCC#CCC(F)(F)F 339, C-H in C#N 528; ΔH 936 - 867 = 69 kJ/mol